## Conformers, computed (gas phase, atoms numbered as in the SMILES, hydrogens last, ±0.1 kcal/mol)

### O=S(=O)([C@H]1CC[C@H]2CCO[C@@H]2O1)[C@H]1OCC[C@H]2CC[C@H]21

| conformer | shape | energy above the lowest (kcal/mol) |
| --- | --- | --- |
| 1 | O1-S2-C4-C5 -58°; O1-S2-C13-O14 66°; S2 on C4 axial; C8 on C7 equatorial; O10 on C11 equatorial; S2 on C13 equatorial; C18 on C17 axial; C19 on C20 axial | 0.00 |
| 2 | O1-S2-C4-C5 83°; O1-S2-C13-O14 -167° | 1.03 |
| 3 | O1-S2-C4-C5 -148°; O1-S2-C13-O14 -159°; S2 on C4 axial; C8 on C7 equatorial; O10 on C11 equatorial; S2 on C13 equatorial; C18 on C17 axial; C19 on C20 axial | 1.31 |
| 4 | O1-S2-C4-C5 79°; O1-S2-C13-O14 -171° | 1.49 |
| 5 | O1-S2-C4-C5 30°; O1-S2-C13-O14 -53° | 1.96 |

### O=S(=O)([C@H]1CC[C@H]2CCO[C@@H]2O1)[C@H]1OCC[C@H]2CC[C@@H]21

| conformer | shape | energy above the lowest (kcal/mol) |
| --- | --- | --- |
| 1 | O1-S2-C4-C5 61°; O1-S2-C13-O14 62°; S2 on C4 axial; C8 on C7 equatorial; O10 on C11 equatorial; S2 on C13 equatorial; C18 on C17 equatorial; C19 on C20 equatorial | 0.00 |
| 2 | O1-S2-C4-C5 84°; O1-S2-C13-O14 -170°; S2 on C4 axial; C8 on C7 equatorial; O10 on C11 equatorial; S2 on C13 equatorial; C18 on C17 equatorial; C19 on C20 equatorial | 1.38 |
| 3 | O1-S2-C4-C5 71°; O1-S2-C13-O14 -67°; S2 on C4 axial; C8 on C7 equatorial; O10 on C11 equatorial; S2 on C13 equatorial; C18 on C17 equatorial; C19 on C20 equatorial | 1.81 |
| 4 | O1-S2-C4-C5 -14°; O1-S2-C13-O14 69°; S2 on C4 axial; C8 on C7 equatorial; O10 on C11 equatorial; S2 on C13 equatorial; C18 on C17 equatorial; C19 on C20 equatorial | 3.47 |
| 5 | O1-S2-C4-C5 -67°; O1-S2-C13-O14 -165° | 4.82 |

### O=S(=O)([C@H]1CC[C@H]2CCOC[C@@H]2SC1)[C@H]1Cc2cncnc2N1

| conformer | shape | energy above the lowest (kcal/mol) |
| --- | --- | --- |
| 1 | O1-S2-C4-C5 -96°; O1-S2-C15-C16 -173°; C6 on C7 equatorial; S13 on C12 equatorial | 0.00 |
| 2 | O1-S2-C4-C5 -170°; O1-S2-C15-C16 -178°; C6 on C7 equatorial; S13 on C12 equatorial | 0.74 |
| 3 | O1-S2-C4-C5 -172°; O1-S2-C15-C16 -37°; C6 on C7 equatorial; S13 on C12 equatorial | 1.75 |
| 4 | O1-S2-C4-C5 -71°; O1-S2-C15-C16 -23°; C6 on C7 equatorial; S13 on C12 equatorial | 1.89 |
| 5 | O1-S2-C4-C5 53°; O1-S2-C15-C16 -28°; C6 on C7 equatorial; S13 on C12 equatorial | 2.93 |